Bond lengths and angles, calculated (gas phase, atoms numbered as in the SMILES, hydrogens last)

C=C[C@H](C#N)O/C=C/CC(C)=O

bond: length (Å)
C1=C2: 1.329
C2-C3: 1.498
C3-C4: 1.481
C4#N5: 1.156
C3-O6: 1.414
O6-C7: 1.366
C7=C8: 1.331
C8-C9: 1.492
C9-C10: 1.519
C10-C11: 1.507
C10=O12: 1.210

angle: value (degrees)
C1-C2-C3: 122.3
C2-C3-C4: 110.3
C2-C3-O6: 107.7
C4-C3-O6: 110.4
C3-C4-N5: 178.8
C3-O6-C7: 116.5
O6-C7-C8: 127.7
C7-C8-C9: 121.4
C8-C9-C10: 113.1
C9-C10-C11: 115.9
C9-C10-O12: 121.9
C11-C10-O12: 122.2

C=C[C@H](C#N)O/C=C\CC(C)=O

bond: length (Å)
C1=C2: 1.330
C2-C3: 1.497
C3-C4: 1.481
C4#N5: 1.156
C3-O6: 1.422
O6-C7: 1.375
C7=C8: 1.328
C8-C9: 1.495
C9-C10: 1.524
C10-C11: 1.507
C10=O12: 1.210

angle: value (degrees)
C1-C2-C3: 121.8
C2-C3-C4: 110.9
C2-C3-O6: 107.9
C4-C3-O6: 110.0
C3-C4-N5: 179.2
C3-O6-C7: 113.5
O6-C7-C8: 119.9
C7-C8-C9: 122.3
C8-C9-C10: 114.6
C9-C10-C11: 115.1
C9-C10-O12: 123.1
C11-C10-O12: 121.8

C=C[C@H](C#N)O/C=C/CN

bond: length (Å)
C1=C2: 1.329
C2-C3: 1.500
C3-C4: 1.477
C4#N5: 1.156
C3-O6: 1.414
O6-C7: 1.367
C7=C8: 1.333
C8-C9: 1.502
C9-N10: 1.462

angle: value (degrees)
C1-C2-C3: 125.0
C2-C3-C4: 112.1
C2-C3-O6: 107.3
C4-C3-O6: 111.1
C3-C4-N5: 179.1
C3-O6-C7: 116.7
O6-C7-C8: 128.4
C7-C8-C9: 121.0
C8-C9-N10: 114.8